Conformers, calculated (isolated molecules, atoms numbered as in the SMILES, hydrogens last, ±0.1 kcal/mol):

CCCOC(=O)/C=C/C=O

conformer: shape, relative energy (kcal/mol)
1: C1-C2-C3-O4 64°; C2-C3-O4-C5 -178°; C3-O4-C5-O6 0°; O4-C5-C7-C8 180°; C7-C8-C9-O10 180°, 0.00
2: C1-C2-C3-O4 178°; C2-C3-O4-C5 83°; C3-O4-C5-O6 1°; O4-C5-C7-C8 -179°; C7-C8-C9-O10 -180°, 0.05
3: C1-C2-C3-O4 180°; C2-C3-O4-C5 -180°; C3-O4-C5-O6 0°; O4-C5-C7-C8 180°; C7-C8-C9-O10 180°, 0.10
4: C1-C2-C3-O4 -59°; C2-C3-O4-C5 -85°; C3-O4-C5-O6 -1°; O4-C5-C7-C8 180°; C7-C8-C9-O10 180°, 0.16
5: C1-C2-C3-O4 -63°; C2-C3-O4-C5 180°; C3-O4-C5-O6 0°; O4-C5-C7-C8 0°; C7-C8-C9-O10 -180°, 0.21

CCCOC(=O)/C=C/CN

1: C1-C2-C3-O4 -63°; C2-C3-O4-C5 179°; C3-O4-C5-O6 0°; O4-C5-C7-C8 -180°; C7-C8-C9-N10 0°, 0.00
2: C1-C2-C3-O4 177°; C2-C3-O4-C5 84°; C3-O4-C5-O6 1°; O4-C5-C7-C8 -179°; C7-C8-C9-N10 1°, 0.06
3: C1-C2-C3-O4 58°; C2-C3-O4-C5 84°; C3-O4-C5-O6 1°; O4-C5-C7-C8 -179°; C7-C8-C9-N10 1°, 0.14
4: C1-C2-C3-O4 64°; C2-C3-O4-C5 -179°; C3-O4-C5-O6 0°; O4-C5-C7-C8 179°; C7-C8-C9-N10 -5°, 0.15
5: C1-C2-C3-O4 180°; C2-C3-O4-C5 -180°; C3-O4-C5-O6 0°; O4-C5-C7-C8 -179°; C7-C8-C9-N10 5°, 0.28

CCCOC(=O)/C=C\O

1: C1-C2-C3-O4 63°; C2-C3-O4-C5 -179°; C3-O4-C5-O6 0°; O4-C5-C7-C8 180°; C7-C8-O9-H19 0°; hydrogen bond O9-H···O6 1.75 Å, 0.00
2: C1-C2-C3-O4 177°; C2-C3-O4-C5 83°; C3-O4-C5-O6 1°; O4-C5-C7-C8 -180°; C7-C8-O9-H19 0°; hydrogen bond O9-H···O6 1.75 Å, 0.10
3: C1-C2-C3-O4 -180°; C2-C3-O4-C5 180°; C3-O4-C5-O6 0°; O4-C5-C7-C8 -180°; C7-C8-O9-H19 0°; hydrogen bond O9-H···O6 1.75 Å, 0.12
4: C1-C2-C3-O4 59°; C2-C3-O4-C5 83°; C3-O4-C5-O6 1°; O4-C5-C7-C8 -180°; C7-C8-O9-H19 0°; hydrogen bond O9-H···O6 1.75 Å, 0.16
5: C1-C2-C3-O4 -65°; C2-C3-O4-C5 104°; C3-O4-C5-O6 1°; O4-C5-C7-C8 -180°; C7-C8-O9-H19 0°; hydrogen bond O9-H···O6 1.75 Å, 0.45

19
CCCOC(=O)/C=C\O conformer 1, 0.00 kcal/mol
C -1.3026 -2.3177 1.1497
C 0.1816 -2.0290 1.3189
C 0.7350 -1.1479 0.2249
O 0.0668 0.1251 0.3187
C 0.4161 1.0253 -0.6021
O 1.2510 0.7930 -1.4690
C -0.2869 2.2872 -0.4701
C -0.0278 3.2875 -1.3382
O 0.8415 3.2290 -2.3399
H -1.8792 -1.3950 1.1611
H -1.4931 -2.8215 0.2016
H -1.6708 -2.9574 1.9495
H 0.7508 -2.9601 1.3069
H 0.3688 -1.5545 2.2831
H 0.5484 -1.5668 -0.7639
H 1.8065 -0.9870 0.3294
H -1.0097 2.4189 0.3165
H -0.5332 4.2408 -1.2699
H 1.2367 2.3301 -2.3075

19
CCCOC(=O)/C=C\O conformer 2, 0.10 kcal/mol
C 3.0543 -0.5717 -0.7818
C 1.8501 -0.1349 0.0406
C 0.7365 -1.1540 -0.0612
O -0.3900 -0.7891 0.7576
C -1.2499 0.0785 0.2191
O -1.1172 0.5341 -0.9117
C -2.3486 0.4178 1.1032
C -3.2977 1.2817 0.6857
O -3.3281 1.8743 -0.5020
H 3.8637 0.1509 -0.7028
H 2.7928 -0.6664 -1.8355
H 3.4334 -1.5360 -0.4427
H 1.4812 0.8278 -0.3121
H 2.1267 -0.0189 1.0892
H 0.4056 -1.2691 -1.0916
H 1.0530 -2.1188 0.3287
H -2.4001 -0.0191 2.0855
H -4.1296 1.5579 1.3188
H -2.5358 1.5551 -0.9871

19
CCCOC(=O)/C=C\O conformer 3, 0.12 kcal/mol
C -2.1960 2.5612 -0.6521
C -1.3819 1.3583 -1.1073
C -0.6013 0.7717 0.0427
O 0.1413 -0.3513 -0.4648
C 0.8972 -0.9887 0.4313
O 0.9568 -0.6460 1.6068
C 1.6291 -2.1108 -0.1246
C 2.4321 -2.8434 0.6752
O 2.6255 -2.6311 1.9713
H -1.5500 3.3442 -0.2554
H -2.9025 2.2839 0.1301
H -2.7625 2.9835 -1.4792
H -0.6878 1.6467 -1.8972
H -2.0369 0.5904 -1.5201
H -1.2571 0.4284 0.8428
H 0.0964 1.4930 0.4677
H 1.5287 -2.3526 -1.1686
H 2.9932 -3.6856 0.2948
H 2.0755 -1.8518 2.2065

19
CCCOC(=O)/C=C\O conformer 4, 0.16 kcal/mol
C 1.4469 -1.0722 -2.0088
C 1.8336 -0.7310 -0.5772
C 1.4823 0.6918 -0.1973
O 0.0670 0.9390 -0.3249
C -0.6897 0.5585 0.7069
O -0.2274 0.0422 1.7186
C -2.1022 0.8212 0.5069
C -2.9852 0.4874 1.4717
O -2.6766 -0.0797 2.6318
H 1.9432 -0.4071 -2.7160
H 0.3728 -0.9745 -2.1567
H 1.7289 -2.0942 -2.2546
H 2.9112 -0.8446 -0.4415
H 1.3537 -1.4121 0.1252
H 1.9366 1.4026 -0.8840
H 1.7875 0.9172 0.8215
H -2.4371 1.2809 -0.4069
H -4.0449 0.6681 1.3562
H -1.7007 -0.1936 2.6289

CCCOC(=O)/C=C\c1ccc(N)cc1

1: C1-C2-C3-O4 64°; C2-C3-O4-C5 180°; C3-O4-C5-O6 0°; O4-C5-C7-C8 179°; C7-C8-C9-C10 -1°, 0.00
2: C1-C2-C3-O4 65°; C2-C3-O4-C5 -178°; C3-O4-C5-O6 1°; O4-C5-C7-C8 -179°; C7-C8-C9-C10 -180°, 0.01
3: C1-C2-C3-O4 177°; C2-C3-O4-C5 83°; C3-O4-C5-O6 1°; O4-C5-C7-C8 178°; C7-C8-C9-C10 -179°, 0.11
4: C1-C2-C3-O4 62°; C2-C3-O4-C5 179°; C3-O4-C5-O6 -6°; O4-C5-C7-C8 -49°; C7-C8-C9-C10 -40°, 0.51
5: C1-C2-C3-O4 63°; C2-C3-O4-C5 95°; C3-O4-C5-O6 4°; O4-C5-C7-C8 61°; C7-C8-C9-C10 -138°, 1.12